## Reaction energies, calculated (isolated molecules, 298.15 K, ±3 kJ/mol)

reaction: type, heat of reaction (kJ/mol)
CC(=O)ON1CCN(C(C)=O)CC1 + ClCl (chlorine) = CC(=O)ON1CCN(C(C)=O)CC1Cl + Cl (hydrogen chloride): chlorination of a saturated carbon, -132
CC(=O)ON1CCN(C(C)=O)CC1 + C (methane) = CC (ethane) + CC(=O)ON1CCN(C=O)CC1: exchange of groups with methane, 27